Torsional energies of OCC[SiH3], calculated (gas phase, the rest relaxed at each angle, atoms numbered as in the SMILES, hydrogens last, from a machine-learned potential, ±0.1 kcal/mol):

| O1-C2-C3-Si4 angle (degrees) | torsional energy (kcal/mol) |
| --- | --- |
| 0 | 2.3 |
| 30 | 0.9 |
| 60 | 0.1 |
| 90 | 1.9 |
| 120 | 3.2 |
| 150 | 1.3 |
| 180 | 0.0 |
| 210 | 1.3 |
| 240 | 3.2 |
| 270 | 1.9 |
| 300 | 0.1 |
| 330 | 0.9 |